Effects of one substituent (computed, gas phase)

Length of the C-C bond:

substituent: molecule | length of the C-C bond (Å)
ethynyl: C#CC#CCC | 1.459
trimethylsilyl: CCC#C[Si](C)(C)C | 1.461
chloromethyl: CCC#CCCl | 1.462
H: ethylacetylene (C#CCC) | 1.462
carboxymethyl: CCC#CCC(=O)O | 1.462
methoxymethyl: CCC#CCOC | 1.462
2-oxopropyl: CCC#CCC(C)=O | 1.463
ethyl: CCC#CCC | 1.463
methyl: CC#CCC | 1.463
2-hydroxyethyl: CCC#CCCO | 1.463

Length of the C=O bond:

substituent: molecule | length of the C=O bond (Å)
cyano: N#CCC(=O)CN | 1.206
acetoxy: CC(=O)OCC(=O)CN | 1.206
nitro: NCC(=O)C[N+](=O)[O-] | 1.206
sulfooxy: NCC(=O)COS(=O)(=O)O | 1.207
ethynyl: C#CCC(=O)CN | 1.208
trifluoromethoxy: NCC(=O)COC(F)(F)F | 1.208
chloro: NCC(=O)CCl | 1.208
trifluoromethyl: NCC(=O)CC(F)(F)F | 1.208
bromo: NCC(=O)CBr | 1.209
carboxy: NCC(=O)CC(=O)O | 1.209
nitrosooxy: NCC(=O)CON=O | 1.209
methoxycarbonyl: COC(=O)CC(=O)CN | 1.209
formyl: NCC(=O)CC=O | 1.209
fluoro: NCC(=O)CF | 1.209
acetyl: CC(=O)CC(=O)CN | 1.210
vinyl: C=CCC(=O)CN | 1.210
methoxy: COCC(=O)CN | 1.210
amino: NCC(=O)CN | 1.210
mercapto: NCC(=O)CS | 1.210
H: CC(=O)CN | 1.210
phenyl: NCC(=O)Cc1ccccc1 | 1.211
methylsulfonyl: CS(=O)(=O)CC(=O)CN | 1.211
4-fluorophenyl: NCC(=O)Cc1ccc(F)cc1 | 1.211
methyl: CCC(=O)CN | 1.211
dimethylamino: CN(C)CC(=O)CN | 1.211
ethyl: CCCC(=O)CN | 1.211
isopropyl: CC(C)CC(=O)CN | 1.211
cyclopropyl: NCC(=O)CC1CC1 | 1.211
acetamido: CC(=O)NCC(=O)CN | 1.211
benzyl: NCC(=O)CCc1ccccc1 | 1.212
hydroxy: NCC(=O)CO | 1.212
methylthio: CSCC(=O)CN | 1.213
aminomethyl: NCCC(=O)CN | 1.213
tert-butyl: CC(C)(C)CC(=O)CN | 1.213
carbamoyl: NCC(=O)CC(N)=O | 1.214
hydroxymethyl: NCC(=O)CCO | 1.215